**Enthalpies of isomers (computed, isolated molecules, 298.15 K)**

C15H16N2 (±0.7 kcal/mol):

isomer: enthalpy above the lowest of these (kcal/mol)
Cc1ccc(CC(=N)c2ccc(N)cc2)cc1: 0.0
N=C(CCc1ccccc1)c1ccc(N)cc1: 2.8
N=C(Cc1ccccc1)Cc1ccc(N)cc1: 3.3
Nc1ccc([C@@H]2CC[C@H]2c2ccncc2)cc1: 17.4
Cc1ccc([C@@H]2N[C@H]2c2ccc(N)cc2)cc1: 19.1
Nc1ccc([C@@H]2N[C@H]2Cc2ccccc2)cc1: 21.8
Nc1ccc([C@@H]2C[N@@]2Cc2ccccc2)cc1: 28.0
CN(C)/C=C/C=C/C=C/c1ccc(C#N)cc1: 41.7
C=C[C@@H](N/C=C/c1ccc(C#N)cc1)C(=C)C: 44.7
C=CC[C@@H](C=C)N/C=C/c1ccc(C#N)cc1: 47.5
C=CC/C=C\N[C@@H](C=C)c1ccc(C#N)cc1: 51.8
C=C[C@@H](N/C=C/c1ccc(C#N)cc1)C1CC1: 53.2

C9H11FS (±0.2 kcal/mol):

C#C[C@@H]1[C@@H]2CCC[C@@H]2S[C@@H]1F: 0.0
C#C[C@@H]1[C@@H]2CCC[C@@H]2S[C@H]1F: 0.9
C#C[C@@H]1[C@H]2CCC[C@@H]2S[C@@H]1F: 8.1
C#C[C@@H]1[C@@H]2CCC[C@H]2S[C@@H]1F: 9.6

C7H13NO2 (±0.2 kcal/mol):

CC(=O)[C@@H]1CO[C@H](CN)C1: 0.0
CC(=O)[C@@H]1CO[C@@H](CN)C1: 1.1

C7H10F3NO (±0.2 kcal/mol):

O/N=C(\C1CCCC1)C(F)(F)F: 0.0
O/N=C(/C1CCCC1)C(F)(F)F: 2.6

C5H3N3O4 (±0.5 kcal/mol):

O=C(O)c1cncnc1[N+](=O)[O-]: 0.0
O=[N+]([O-])c1cccnc1[N+](=O)[O-]: 76.0

C16H24N2S (±0.3 kcal/mol):

c1cncc(CCC[C@@H]2CN[C@H]3SCCC[C@@H]3C2)c1: 0.0
c1cncc(CCC[C@@H]2CN[C@@H]3SCCC[C@H]3C2)c1: 1.0
c1cncc(CCC[C@@H]2CN[C@H]3SCCC[C@H]3C2)c1: 4.8
c1cncc(CCC[C@@H]2CN[C@@H]3SCCC[C@@H]3C2)c1: 4.8

C9H9NO3 (±0.6 kcal/mol):

COC(=O)c1ccc(C(C)=O)cn1: 0.0
N#C[C@@H](O)CC(=O)Cc1ccco1: 27.0
COC(=O)/N=C/C=C/c1ccco1: 29.0
CC#C[C@@H]1C(=O)NC(=O)[C@H]1[C@@H]1CO1: 44.1
Cc1cccc(C(=O)C[N+](=O)[O-])c1: 62.0

C9H15N3 (±0.2 kcal/mol):

[N-]=[N+]=N[C@@H]1CCC[C@H](C2CC2)C1: 0.0
[N-]=[N+]=N[C@@H]1CCC[C@@H](C2CC2)C1: 1.5